Reaction thermochemistry, computed (gas phase, 298.15 K, ±3 kJ/mol):

reaction	type	ΔH (kJ/mol)
N#CC(O)=CC(=O)CC(=O)O + hydrogen cyanide (C#N) ⇌ N#CC(O)=CC(O)(C#N)CC(=O)O	addition of hydrogen cyanide to the carbonyl group	-8